Heats of reaction (calculated, gas phase, 298.15 K, machine-learned potential, ±0.7 kcal/mol):

reaction: reaction enthalpy (kcal/mol)
NCCNC(=O)OCC(=O)O → COC(=O)NCCN + O=C=O (carbon dioxide): -6.9
CC(=O)CNC(=O)OCC=O + NO (hydroxylamine) → CC(CNC(=O)OCC=O)=NO + O (water): -10.2
N#CCNS(=O)(=O)c1cccc(C=O)c1 + ClCl (chlorine) → N#CC(Cl)NS(=O)(=O)c1cccc(C=O)c1 + Cl (hydrogen chloride): -24.2
O=CCC(Br)CCCl + N (ammonia) → NC(CC=O)CCCl + Br (hydrogen bromide): 5.3